Computed geometry (gas phase, Å, at the energy minimum)

29
C13H15P
C -0.17 -3.38 1.03
C 1.56 0.16 2.60
C 0.75 0.21 1.47
C -0.65 -0.64 -0.25
H -0.95 3.79 -2.76
C -0.68 -4.37 0.57
H 2.44 -1.13 4.08
H 0.71 0.64 -1.33
C -0.16 0.76 -0.66
H -2.11 1.40 -3.83
C 1.24 -2.23 2.70
C -1.52 0.83 -3.11
C -0.39 3.17 -2.07
H -0.48 1.93 1.15
H -1.12 -5.25 0.17
H 1.14 2.12 0.49
H 2.01 1.06 3.00
C 1.80 -1.07 3.21
H -1.71 -0.62 0.02
H -0.52 0.66 -3.53
H -0.11 3.78 -1.21
H 1.43 -3.18 3.17
H -2.01 -0.13 -2.95
H -0.53 -1.38 -1.05
C 0.41 -2.19 1.56
C 0.19 -0.95 0.96
P -1.44 1.76 -1.53
H 0.52 2.82 -2.57
C 0.33 1.40 0.65
SMILES: C#Cc1cccc2c1C[C@@H](P(C)C)C2

19
C5H8N2O4
H -2.93 -0.32 -2.44
O -0.75 -0.86 -2.80
C -1.19 -0.29 -1.82
H 2.36 0.30 0.90
H 0.16 1.03 2.30
C 1.32 0.03 0.75
H -1.52 1.66 0.19
H 1.19 -1.17 -1.08
O 0.16 -1.47 2.15
H 1.55 0.54 -1.33
C -0.97 0.76 0.44
N 1.16 -1.29 1.46
C 0.31 1.06 1.23
O 2.04 -2.10 1.27
H 0.70 2.05 0.95
O -2.49 0.02 -1.65
N -0.45 0.12 -0.77
H -1.62 0.08 0.98
C 0.98 -0.17 -0.73
SMILES: O=C(O)N1CC[C@@H]([N+](=O)[O-])C1

39
C12H21BN2O3
H 2.46 0.69 -4.75
C 1.08 1.55 -0.93
H -0.64 -2.68 3.75
H -3.95 -1.05 3.27
H -3.73 -2.60 4.10
N 0.56 0.39 -0.54
H -3.71 -3.77 1.84
C 1.98 1.54 -2.15
C -2.34 -2.25 2.50
H 1.40 1.84 -5.56
C 3.97 2.26 -1.12
H -2.57 -3.25 0.59
H 4.46 1.31 -1.35
H 0.35 1.06 -3.43
H 1.19 3.67 -0.60
H -0.63 -3.55 2.20
H 2.81 2.41 -4.66
B -0.86 -1.01 0.93
C -1.26 -3.19 3.01
H -2.60 -1.27 4.39
H 0.16 -1.78 -0.47
H -1.27 1.61 1.98
C 2.01 1.68 -4.67
C -0.59 1.60 1.14
C -3.19 -2.91 1.42
H -1.73 -4.05 3.50
H 4.69 3.07 -1.16
O -1.72 -1.06 1.97
O -0.45 -2.09 0.22
H -3.93 -2.21 1.05
O 2.97 2.55 -2.07
N -0.08 2.78 0.77
H 2.45 0.56 -2.20
C 0.75 2.74 -0.27
C 1.17 1.78 -3.41
C -0.29 0.40 0.51
H 3.56 2.20 -0.10
C -3.21 -1.76 3.64
H 0.72 2.78 -3.34
SMILES: CC[C@@H](OC)c1cncc(B(O)OC(C)(C)C)n1

21
C6H8N2O5
C 1.23 -3.27 1.06
C 1.08 0.63 -0.44
H 0.74 2.55 -1.37
H 0.76 -3.37 2.03
H -1.93 1.71 -1.38
C 0.66 -2.11 0.31
H 2.29 -3.09 1.21
H 0.22 1.14 -2.30
O -0.37 3.57 0.41
C -1.21 0.32 0.13
N 0.19 0.13 0.50
O 2.24 0.33 -0.53
C -1.11 1.61 -0.68
N -1.28 2.78 0.27
H -1.56 -0.50 -0.50
C 0.28 1.58 -1.31
H -1.84 0.43 1.00
O -2.37 2.84 0.82
O 0.54 -1.03 1.16
O 0.34 -2.07 -0.85
H 1.09 -4.18 0.47
SMILES: CC(=O)ON1C[C@@H]([N+](=O)[O-])CC1=O

32
C9H18ClN3O
H 0.48 -1.20 -2.44
H -1.36 2.95 1.36
C 0.47 1.28 2.47
H -1.88 -3.33 0.96
H 1.82 -0.50 1.36
C 0.28 0.95 1.00
H -1.41 3.56 -0.16
H -0.65 0.67 -2.89
C -0.35 0.58 -1.85
H -2.28 -4.00 -0.63
N -1.24 2.72 0.38
N 0.70 -0.43 -1.82
H 0.40 0.37 3.06
H -0.32 2.74 -1.90
H -0.45 -1.63 0.91
H 1.89 -1.65 -0.71
H 1.44 1.73 2.65
H 1.24 1.97 -1.67
C 1.03 -1.00 -0.54
Cl 1.38 3.44 0.51
O 0.07 -3.32 -1.69
H -0.29 1.97 2.85
H -1.24 0.30 -1.28
H -1.04 -4.77 0.35
N -0.03 -1.85 0.02
C -1.48 -3.81 0.07
H -0.67 0.41 0.90
C 1.42 0.05 0.51
C 0.05 2.19 0.11
H 2.23 0.65 0.11
C -0.42 -2.98 -0.62
C 0.19 1.93 -1.38
SMILES: CC(=O)N[C@@H]1C[C@@H](C)[C@@](N)(Cl)CCN1

32
C9H18ClN3O
H -2.63 1.86 2.22
C -1.05 2.63 0.93
C -0.49 -1.41 -0.77
H -1.61 0.69 0.62
C 1.10 -0.74 1.12
H 2.89 0.26 0.49
Cl 0.32 -3.30 1.03
C 1.85 0.53 0.71
C -0.39 -0.09 -1.53
H 0.37 -0.19 -2.31
C -0.05 1.20 -0.78
O -0.32 3.56 0.61
N -1.00 1.43 0.31
H -1.50 3.00 2.97
H 1.73 -1.24 1.86
H -0.20 2.02 -1.49
C -2.04 2.76 2.06
H -1.35 0.06 -2.02
N 1.34 1.28 -0.43
C -0.85 -2.50 -1.77
H 2.73 -2.18 -0.27
C 0.78 -1.75 0.03
H -0.13 -2.54 -2.59
H -1.82 -2.27 -2.22
H 1.73 -2.75 -1.45
N 1.89 -1.99 -0.80
H -1.29 -1.36 -0.03
H 1.88 1.16 1.61
H 1.56 2.26 -0.29
H 0.17 -0.50 1.63
H -2.71 3.59 1.84
H -0.92 -3.48 -1.31
SMILES: CC(=O)N[C@@H]1C[C@@H](C)[C@](N)(Cl)CCN1